Calculated electron affinities of radicals (isolated molecules, 298.15 K, ±2 kJ/mol)

radical: anion | electron affinity (kJ/mol)
O=C[C]1CN(C(=O)O)CCO1: O=C[C-]1CN(C(=O)O)CCO1 | 175.3
[O]C(=O)N1CCOC(C=O)C1: O=CC1CN(C(=O)[O-])CCO1 | 356.9